## Calculated geometry and vibrations of [N-]=[N+]=CCCCC1CC1, C7H12N2 (isolated molecules, Å, at the energy minimum)

21
[N-]=[N+]=CCCCC1CC1 C7H12N2
C 0.469 -1.296 0.574
H 1.687 1.030 1.395
N -1.182 1.468 -1.914
C -0.138 -0.096 1.253
H 1.406 2.506 -0.481
H -1.375 -2.506 0.744
H 0.137 -3.497 0.529
H -0.782 -1.142 -1.258
H 0.242 1.981 1.666
H -0.215 -0.291 2.325
H 0.741 -2.113 -1.484
C 0.010 -1.714 -0.797
C 0.663 1.186 1.046
C 0.711 1.667 -0.406
H 1.101 0.875 -1.047
H -1.159 0.045 0.887
H -1.209 2.901 -0.508
C -0.350 -2.542 0.405
C -0.633 2.090 -0.922
H 1.520 -1.452 0.785
N -1.644 0.900 -2.792

Vibrational wavenumbers, cm⁻¹: 28, 64, 87, 137, 211, 239, 288, 345, 370, 448, 513, 530, 565, 762, 795, 808, 832, 852, 919, 932, 970, 1028, 1053, 1070, 1084, 1097, 1139, 1156, 1199, 1206, 1218, 1229, 1256, 1314, 1334, 1367, 1392, 1431, 1444, 1473, 1485, 1490, 1495, 1519, 2119, 3020, 3023, 3036, 3061, 3068, 3096, 3140, 3141, 3147, 3227, 3228, 3240
Zero-point energy: 114.0 kcal/mol
Entropy at 298.15 K (vibrations below 60 cm^-1 counted as 60): 407.7 J/(mol K)
Rotational constants (GHz): 2.150, 1.199, 0.857